Deprotonation enthalpies, calculated (gas phase, 298.15 K, ±0.03 eV)

COc1nnnc(OC(F)(F)F)c1C(OC)B(O)O

ion formed,atom,deprotonation enthalpy (eV)
COc1nnnc(OC(F)(F)F)c1C(OC)B([O-])O,O,14.987

CC(C)(C)c1cccc(C(=O)NCO)c1

ion formed,atom,deprotonation enthalpy (eV)
CC(C)(C)c1cccc(C(=O)[N-]CO)c1,N,15.039
CC(C)(C)c1cccc(C(=O)NC[O-])c1,O,15.496